# Conformers of CN(C)[C@@H]1C[C@@H](F)CO1 (computed, isolated molecules, atoms numbered as in the SMILES, hydrogens last, from a machine-learned potential, ±0.004 eV)

conformer: shape; relative energy (eV)
1: C1-N2-C4-C5 -170°; 0.000
2: C1-N2-C4-C5 172°; 0.025
3: C1-N2-C4-C5 59°; 0.044
4: C1-N2-C4-C5 55°; 0.112